**Conformers of CC(C)(C)/C=[O+]/[O-] (calculated, gas phase, atoms numbered as in the SMILES, hydrogens last, from a machine-learned potential, ±0.4 kJ/mol)**

| conformer | shape | relative energy (kJ/mol) |
| --- | --- | --- |
| 1 | C1-C2-C5-O6 0° | 0.00 |
| 2 | C1-C2-C5-O6 -61° | 5.21 |